**Calculated torsional energies (isolated molecules, the rest relaxed at each angle, atoms numbered as in the SMILES, hydrogens last, ±0.004 eV)**

C=C/C=C(/C)c1cccs1

| C1-C2-C3-C4 angle (degrees) | relative energy (eV) |
| --- | --- |
| -120 | 0.170 |
| -60 | 0.216 |
| 0 | 0.231 |
| 60 | 0.216 |
| 120 | 0.170 |
| 180 | 0.000 |

ClC[C@@H]1C=COC1

| Cl1-C2-C3-C4 angle (degrees) | relative energy (eV) |
| --- | --- |
| -120 | 0.201 |
| -60 | 0.045 |
| 0 | 0.288 |
| 60 | 0.067 |
| 120 | 0.270 |
| 180 | 0.000 |

COc1cccc(-c2ccncc2)c1

| C1-O2-C3-C4 angle (degrees) | relative energy (eV) |
| --- | --- |
| -120 | 0.128 |
| -60 | 0.122 |
| 0 | 0.002 |
| 60 | 0.122 |
| 120 | 0.128 |
| 180 | 0.000 |

C=Cc1ccc(-c2ccc(F)cc2)o1

| C1-C2-C3-C4 angle (degrees) | relative energy (eV) |
| --- | --- |
| -120 | 0.203 |
| -60 | 0.168 |
| 0 | 0.059 |
| 60 | 0.168 |
| 120 | 0.203 |
| 180 | 0.000 |